Bond dissociation enthalpies (calculated, gas phase, 298.15 K, some bonds left out, ±0.4 kcal/mol):

**CC(CCl)N=O**

bond: radicals formed | bond dissociation enthalpy (kcal/mol)
C-H: CC([CH]Cl)N=O + [H] (hydrogen atom) | 95.7
C-H: C[C](CCl)N=O + [H] (hydrogen atom) | 67.9
C-C: [CH3] (methyl radical) + O=N[CH]CCl | 61.3
C-C: C[CH]N=O + [CH2]Cl | 56.8
C-N: C[CH]CCl + [N]=O | 37.3

**CC(CF)N=O**

C-H: CC([CH]F)N=O + [H] (hydrogen atom) | 97.5
C-H: C[C](CF)N=O + [H] (hydrogen atom) | 71.0
C-C: [CH3] (methyl radical) + O=N[CH]CF | 61.6
C-C: C[CH]N=O + [CH2]F | 60.1
C-N: C[CH]CF + [N]=O | 39.2

**CC(CO)N=O**

O-H: CC(C[O])N=O + [H] (hydrogen atom) | 106.5
C-H: [CH2]C(CO)N=O + [H] (hydrogen atom) | 100.2
C-H: CC([CH]O)N=O + [H] (hydrogen atom) | 93.1
C-H: C[C](CO)N=O + [H] (hydrogen atom) | 68.8
C-C: [CH3] (methyl radical) + O=N[CH]CO | 61.2
C-C: C[CH]N=O + [CH2]O | 56.5
C-N: C[CH]CO + [N]=O | 40.7

**CC(C[SiH3])N=O**

C-H: CC([CH][SiH3])N=O + [H] (hydrogen atom) | 96.8
Si-H: CC(C[SiH2])N=O + [H] (hydrogen atom) | 92.4
C-H: C[C](C[SiH3])N=O + [H] (hydrogen atom) | 66.4
C-C: [CH3] (methyl radical) + O=N[CH]C[SiH3] | 58.8
C-C: C[CH]N=O + [CH2][SiH3] | 56.4
C-N: C[CH]C[SiH3] + [N]=O | 38.4

**CC(F)N=O**

C-H: [CH2]C(F)N=O + [H] (hydrogen atom) | 101.2
C-F: C[CH]N=O + [F] (fluorine atom) | 83.2
C-H: C[C](F)N=O + [H] (hydrogen atom) | 70.9
C-C: [CH3] (methyl radical) + O=N[CH]F | 65.6
C-N: C[CH]F + [N]=O | 40.4

**CC(N=O)C(C)(C)C**

C-H: [CH2]C(C)(C)C(C)N=O + [H] (hydrogen atom) | 101.9
C-H: C[C](N=O)C(C)(C)C + [H] (hydrogen atom) | 67.1
C-C: [CH3] (methyl radical) + CC(C)(C)[CH]N=O | 59.3
C-C: C[CH]N=O + C[C](C)C (tert-butyl radical) | 55.2
C-N: C[CH]C(C)(C)C + [N]=O | 40.1

**CC(N=O)C(F)(F)F**

C-F: CC(N=O)[C](F)F + [F] (fluorine atom) | 124.4
C-H: C[C](N=O)C(F)(F)F + [H] (hydrogen atom) | 69.9
C-C: C[CH]N=O + F[C](F)F | 65.3
C-C: [CH3] (methyl radical) + O=N[CH]C(F)(F)F | 63.7
C-N: C[CH]C(F)(F)F + [N]=O | 36.5

**CC(N=O)C(F)F**

C-F: CC([CH]F)N=O + [F] (fluorine atom) | 117.3
C-H: CC(N=O)[C](F)F + [H] (hydrogen atom) | 100.0
C-H: C[C](N=O)C(F)F + [H] (hydrogen atom) | 68.2
C-C: [CH3] (methyl radical) + O=N[CH]C(F)F | 62.1
C-C: C[CH]N=O + F[CH]F | 61.9
C-N: C[CH]C(F)F + [N]=O | 38.2